Molecules in contact (calculated, isolated molecules, best geometry found, against the relaxed molecules far apart, ±0.4 kJ/mol)

pair: energy gained on contact (kJ/mol) | closest contact
- C=C with FC(F)F: 8.7 | C···H 2.91 Å
- CC1=CC1 with c1ccsc1: 13.6 | H···H 2.64 Å
- C=C(O)CCF with S: 16.6 | O···H 2.33 Å
- ClCCCCBr with ClC(Cl)Cl: 17.1 | Cl···H 2.62 Å
- C#CC(F)F with COC=O: 18.0 | H···O 2.30 Å
- C=C[N+](=O)[O-] with c1ccccc1: 18.6 | O···H 3.11 Å
- ClC1=CCCC1 with CC#N: 20.7 | H···N 2.77 Å
- NCC=O with C1CO1: 23.0 | H···O 2.13 Å
- O=C=C/C=C/S with NC=O: 30.6 | H···O 2.18 Å
- O=C1CC[C@@H]1[SiH3] with Nc1ccccc1: 33.3 | O···H 2.29 Å
- OCCC(O)O with CC(C)=O: 33.9 | H···O 1.87 Å
- c1cc[nH+]cc1 with C#N: 72.5 | H···N 1.83 Å

11
C=C and FC(F)F, energy gained on contact 8.7 kJ/mol
C 0.8654 1.1649 -0.9163
C -0.1386 0.6880 -1.6492
H 1.6374 0.5159 -0.5269
H 0.9463 2.2180 -0.6879
H -0.9076 1.3378 -2.0421
H -0.2162 -0.3654 -1.8794
F -0.2595 -2.0178 0.6120
C -0.4624 -1.0583 1.5136
F -1.3128 -1.5178 2.4283
F 0.6980 -0.7993 2.1132
H -0.8500 -0.1660 1.0348

19
CC1=CC1 and c1ccsc1, energy gained on contact 13.6 kJ/mol
C -1.2844 0.3345 1.4111
C -1.6040 -0.8113 0.5421
C -1.6839 -2.0813 0.3070
C -2.0814 -1.1822 -0.8362
H -0.9519 0.0047 2.3930
H -0.4953 0.9346 0.9553
H -2.1591 0.9746 1.5277
H -1.5648 -3.0984 0.6290
H -3.1322 -1.0684 -1.0881
H -1.4085 -1.0583 -1.6821
C 1.9082 1.7741 -0.5519
C 1.3453 0.7320 -1.3400
C 1.4883 -0.4953 -0.7576
S 2.3018 -0.3899 0.7424
C 2.4622 1.3080 0.6073
H 1.9050 2.8158 -0.8322
H 0.8549 0.8855 -2.2886
H 1.1443 -1.4490 -1.1200
H 2.9555 1.8701 1.3817

16
C=C(O)CCF and S, energy gained on contact 16.6 kJ/mol
C 2.0184 0.1341 -0.0796
C 0.8768 -0.4188 0.3277
O 0.4204 -1.5542 -0.2854
C 0.0275 0.1186 1.4396
C -1.3966 0.4115 1.0185
F -2.0450 -0.7990 0.7239
H 2.5862 -0.3027 -0.8870
H 2.3925 1.0206 0.4055
H -0.4771 -1.7307 0.0136
H 0.0008 -0.5949 2.2670
H 0.4741 1.0400 1.8108
H -1.9597 0.8811 1.8217
H -1.4389 1.0207 0.1177
S -0.2793 0.8226 -2.7846
H -1.1567 0.3299 -3.6648
H -0.0433 -0.3789 -2.2445